# Electron affinities of radicals (calculated, isolated molecules, 298.15 K, ±1.9 kJ/mol)

| radical | anion | electron affinity (kJ/mol) |
| --- | --- | --- |
| CCOC(=N)C[NH] | CCOC(=N)C[NH-] | 119 |
| CCCOC(=N)CC[NH] | CCCOC(=N)CC[NH-] | 123 |
| CCC(=N)O[CH]C#N | CCC(=N)O[CH-]C#N | 170 |
| CCC(=N)OC[S] | CCC(=N)OC[S-] | 237 |
| CCCC(=N)OC[S] | CCCC(=N)OC[S-] | 241 |
| CN(C)COC(=N)C[S] | CN(C)COC(=N)C[S-] | 242 |